Computed bonds broken and formed (gas phase, 298.15 K, bond dissociation enthalpies in kJ/mol, from a machine-learned potential, ±2 kJ/mol):

COC(=O)C1CCN(C(C)C)CC1 + OO → CO + COC(=O)C1CCN(C(C)O)CC1: ΔH -224 kJ/mol
  broken: C-C in COC(=O)C1CCN(C(C)C)CC1 339, O-O in OO 210
  formed: C-O in CO 384, C-O in COC(=O)C1CCN(C(C)O)CC1 389

COC(=O)C1CCN(C(N)=O)CC1 + Br → NC(=O)N1CCC(Br)CC1 + COC=O: ΔH 34 kJ/mol
  broken: C-C in COC(=O)C1CCN(C(N)=O)CC1 385, Br-H in Br 365
  formed: C-Br in NC(=O)N1CCC(Br)CC1 300, C-H in COC=O 416

COC(=O)C1CCN(F)CC1 + OO → OC1CCN(F)CC1 + COC(=O)O: ΔH -272 kJ/mol
  broken: C-C in COC(=O)C1CCN(F)CC1 386, O-O in OO 210
  formed: C-O in OC1CCN(F)CC1 400, C-O in COC(=O)O 468